Computed forces (±0.009 eV/Å), one bond to hydrogen stretched or pressed. Atoms in the order of the SMILES, hydrogens last

| molecule | bond | relaxed length (Å) | length (Å) | force on H, away from its neighbour (eV/Å) | energy above the relaxed shape (eV) |
| --- | --- | --- | --- | --- | --- |
| C[Si](C)(C)c1ccc(C=O)s1 | C3–H16 | 1.092 | 1.418 | -4.462 | 0.990 |